**Bond dissociation enthalpies (calculated, isolated molecules, 298.15 K, some bonds left out, ±0.5 kcal/mol)**

NCS(=O)(=O)NCC(N)=O:

bond: radicals formed; bond dissociation enthalpy (kcal/mol)
C-S: [CH2]N + NC(=O)CN[S](=O)=O; 69.1
N-S: NC[S](=O)=O + [NH]CC(N)=O; 70.8
C-C: [CH2]NS(=O)(=O)CN + N[C]=O; 83.2
C-N: [NH]S(=O)(=O)CN + [CH2]C(N)=O; 85.6
C-H: NCS(=O)(=O)N[CH]C(N)=O + [H] (hydrogen atom); 85.8
C-N: [NH2] (amino radical) + [CH2]S(=O)(=O)NCC(N)=O; 89.6
C-H: N[CH]S(=O)(=O)NCC(N)=O + [H] (hydrogen atom); 91.1
C-N: NCS(=O)(=O)NC[C]=O + [NH2] (amino radical); 101.1
N-H: [NH]CS(=O)(=O)NCC(N)=O + [H] (hydrogen atom); 103.7
N-H: NCS(=O)(=O)[N]CC(N)=O + [H] (hydrogen atom); 104.1
N-H: [NH]C(=O)CNS(=O)(=O)CN + [H] (hydrogen atom); 113.3

NC(=O)c1cc(C2CC2)[nH]n1:

C-H: NC(=O)c1cc([C]2CC2)[nH]n1 + [H] (hydrogen atom); 98.4
N-H: NC(=O)C1=N[N]C(C2CC2)=C1 + [H] (hydrogen atom); 101.2
C-N: [NH2] (amino radical) + O=[C]c1cc(C2CC2)[nH]n1; 102.1
C-C: N[C]=O + [c]1cc(C2CC2)[nH]n1; 108.6
C-H: NC(=O)c1cc(C2[CH]C2)[nH]n1 + [H] (hydrogen atom); 108.6
N-H: [NH]C(=O)c1cc(C2CC2)[nH]n1 + [H] (hydrogen atom); 115.0
C-C: NC(=O)c1c[c][nH]n1 + [CH]1CC1; 120.7
C-H: NC(=O)c1[c]c(C2CC2)[nH]n1 + [H] (hydrogen atom); 122.0

CN(C)c1cc(-c2ccccc2)no1:

C-N: [CH3] (methyl radical) + C[N]c1cc(-c2ccccc2)no1; 68.5
C-H: [CH2]N(C)c1cc(-c2ccccc2)no1 + [H] (hydrogen atom); 92.5
C-N: C[N]C + [c]1cc(-c2ccccc2)no1; 105.8
C-H: CN(C)c1cc(-c2[c]cccc2)no1 + [H] (hydrogen atom); 112.4
C-H: CN(C)c1cc(-c2c[c]ccc2)no1 + [H] (hydrogen atom); 112.7
C-H: CN(C)c1cc(-c2cc[c]cc2)no1 + [H] (hydrogen atom); 112.9
C-H: CN(C)c1[c]c(-c2ccccc2)no1 + [H] (hydrogen atom); 120.8
C-C: CN(C)c1c[c]no1 + [c]1ccccc1 (phenyl radical); 122.3

COC(=N)CC=O:

C-C: [CH2]C(=N)OC + [CH]=O (formyl radical); 76.1
C-O: [CH3] (methyl radical) + N=C([O])CC=O; 78.9
C-C: CO[C]=N + [CH2]C=O; 86.0
C-H: COC(=N)[CH]C=O + [H] (hydrogen atom); 88.1
C-H: COC(=N)C[C]=O + [H] (hydrogen atom); 89.6
C-O: C[O] (methoxy radical) + N=[C]CC=O; 98.0
C-H: [CH2]OC(=N)CC=O + [H] (hydrogen atom); 99.2
N-H: COC(=[N])CC=O + [H] (hydrogen atom); 99.4

NN(Cc1ccncc1)C(F)(F)F:

C-N: N[N]C(F)(F)F + [CH2]c1ccncc1; 55.8
N-N: [NH2] (amino radical) + FC(F)(F)[N]Cc1ccncc1; 68.1
C-N: N[N]Cc1ccncc1 + F[C](F)F; 80.1
N-H: [NH]N(Cc1ccncc1)C(F)(F)F + [H] (hydrogen atom); 86.6
C-H: NN([CH]c1ccncc1)C(F)(F)F + [H] (hydrogen atom); 87.1
C-C: [CH2]N(N)C(F)(F)F + [c]1ccncc1; 97.6
C-H: NN(Cc1c[c]ncc1)C(F)(F)F + [H] (hydrogen atom); 107.5
C-H: NN(Cc1[c]cncc1)C(F)(F)F + [H] (hydrogen atom); 113.8
C-F: NN(Cc1ccncc1)[C](F)F + [F] (fluorine atom); 125.4

c1ccc(SC2CCCCC2)cc1:

C-S: [S]c1ccccc1 + [CH]1CCCCC1; 67.7
C-S: [c]1ccccc1 (phenyl radical) + [S]C1CCCCC1; 87.5
C-H: c1ccc(S[C]2CCCCC2)cc1 + [H] (hydrogen atom); 92.3
C-H: [CH]1CCCC(Sc2ccccc2)C1 + [H] (hydrogen atom); 99.0
C-H: [CH]1CCC(Sc2ccccc2)CC1 + [H] (hydrogen atom); 99.2
C-H: [CH]1CCCCC1Sc1ccccc1 + [H] (hydrogen atom); 99.8
C-H: [c]1cccc(SC2CCCCC2)c1 + [H] (hydrogen atom); 112.4
C-H: [c]1ccc(SC2CCCCC2)cc1 + [H] (hydrogen atom); 112.9
C-H: [c]1ccccc1SC1CCCCC1 + [H] (hydrogen atom); 113.4

Cc1ccc(C(CO)Cc2cccs2)cc1:

C-C: Cc1ccc([CH]CO)cc1 + [CH2]c1cccs1; 64.6
C-C: Cc1ccc([CH]Cc2cccs2)cc1 + [CH2]O; 75.9
C-H: Cc1ccc(C([CH]c2cccs2)CO)cc1 + [H] (hydrogen atom); 85.8
C-H: Cc1ccc([C](CO)Cc2cccs2)cc1 + [H] (hydrogen atom); 89.2
C-H: [CH2]c1ccc(C(CO)Cc2cccs2)cc1 + [H] (hydrogen atom); 90.5
C-H: Cc1ccc(C([CH]O)Cc2cccs2)cc1 + [H] (hydrogen atom); 94.4
C-O: [CH2]C(Cc1cccs1)c1ccc(C)cc1 + [OH] (hydroxyl radical); 94.9
C-C: [CH3] (methyl radical) + OCC(Cc1cccs1)c1cc[c]cc1; 103.5
C-C: Cc1cc[c]cc1 + OC[CH]Cc1cccs1; 103.8
O-H: Cc1ccc(C(C[O])Cc2cccs2)cc1 + [H] (hydrogen atom); 105.4
C-C: [CH2]C(CO)c1ccc(C)cc1 + [c]1cccs1; 108.4
C-H: Cc1c[c]c(C(CO)Cc2cccs2)cc1 + [H] (hydrogen atom); 111.9
C-H: Cc1[c]cc(C(CO)Cc2cccs2)cc1 + [H] (hydrogen atom); 112.4
C-H: Cc1ccc(C(CO)Cc2c[c]cs2)cc1 + [H] (hydrogen atom); 115.2
C-H: Cc1ccc(C(CO)Cc2[c]ccs2)cc1 + [H] (hydrogen atom); 115.4
C-H: Cc1ccc(C(CO)Cc2cc[c]s2)cc1 + [H] (hydrogen atom); 117.6

Cc1c[nH]c(S)n1:

S-H: Cc1c[nH]c([S])n1 + [H] (hydrogen atom); 75.0
C-H: [CH2]c1c[nH]c(S)n1 + [H] (hydrogen atom); 90.5
C-S: Cc1c[nH][c]n1 + [SH] (sulfanyl radical); 91.4
C-C: [CH3] (methyl radical) + Sc1n[c]c[nH]1; 110.1
C-H: Cc1[c][nH]c(S)n1 + [H] (hydrogen atom); 119.9